## Geometry and vibrations, calculated (isolated molecules, Å, at the energy minimum)

### NC[C@@]12CCCC[C@H](O)[C@@]1(/C=C/c1cncnc1)SCCC2, C17H25N3OS

Harmonic vibrations (cm^-1): 17, 38, 56, 94, 106, 116, 126, 152, 164, 191, 210, 222, 229, 238, 247, 269, 284, 304, 321, 329, 336, 354, 365, 387, 405, 409, 429, 448, 463, 488, 520, 525, 563, 636, 642, 646, 694, 705, 729, 738, 794, 809, 835, 844, 856, 864, 891, 908, 928, 932, 949, 951, 970, 978, 988, 1007, 1016, 1029, 1045, 1060, 1074, 1076, 1086, 1090, 1096, 1113, 1125, 1138, 1154, 1174, 1178, 1197, 1207, 1210, 1225, 1252, 1255, 1258, 1276, 1294, 1309, 1313, 1321, 1330, 1338, 1352, 1356, 1376, 1380, 1386, 1388, 1395, 1399, 1407, 1425, 1440, 1448, 1465, 1467, 1478, 1490, 1493, 1495, 1506, 1514, 1536, 1597, 1627, 1661, 1683, 3019, 3026, 3029, 3030, 3034, 3036, 3039, 3044, 3059, 3066, 3081, 3085, 3089, 3093, 3101, 3106, 3122, 3142, 3160, 3162, 3172, 3197, 3509, 3592, 3784
Zero-point energy: 1067.5 kJ/mol
Entropy at 298.15 K (vibrations below 60 cm^-1 counted as 60): 609.4 J/(mol K)
Rotational constants (GHz): 0.426, 0.171, 0.156

47
NC[C@@]12CCCC[C@H](O)[C@@]1(/C=C/c1cncnc1)SCCC2 C17H25N3OS
H 2.702 2.696 1.019
H 2.278 1.774 -3.871
H -2.449 -1.458 0.326
H 2.907 0.686 -0.308
S -1.655 -0.287 -1.866
H 2.526 3.005 -0.681
O -2.547 1.553 0.201
C -1.730 -3.803 4.343
C 0.725 3.330 0.448
H 0.407 3.855 -0.456
C 0.679 -1.620 -2.575
H 2.993 1.859 -2.421
H -1.205 3.181 1.350
H 1.395 -1.551 -0.549
C -2.526 -3.260 2.302
C 0.992 1.391 -2.334
H -2.585 0.876 0.884
N -2.582 -4.074 3.356
H -3.215 -3.468 1.492
H -1.224 2.349 -1.054
C -0.597 -0.544 0.664
H 0.698 2.407 -2.060
H 1.136 -2.595 -2.757
C 1.434 -0.927 -1.449
C -1.187 1.728 -0.158
H -1.332 -2.247 -3.096
N 2.314 1.337 -2.960
C -0.789 -1.825 -2.250
H 0.934 4.109 1.181
C -1.638 -2.190 2.209
H -0.163 1.837 1.757
C -1.607 -1.357 1.004
C 1.912 1.039 -0.026
C 2.022 2.554 0.176
C -0.456 2.503 0.941
C -0.546 0.363 -0.548
H 0.265 1.045 -3.064
N -0.851 -2.799 4.389
H -0.899 -2.510 -1.407
H 0.782 -1.046 -3.496
H 0.257 -0.502 1.328
H -0.126 -1.170 3.372
H 2.480 -0.843 -1.736
H 1.720 0.572 0.940
C 0.930 0.487 -1.088
H -1.757 -4.460 5.201
C -0.821 -2.000 3.325

### CC(=O)Cc1ccc(Oc2ccccc2)[nH]1, C13H13NO2

Harmonic vibrations (cm^-1): 19, 33, 39, 58, 83, 127, 141, 203, 233, 280, 317, 330, 369, 418, 445, 467, 510, 556, 570, 591, 617, 637, 674, 701, 742, 758, 764, 781, 818, 837, 838, 848, 877, 907, 980, 981, 997, 1008, 1016, 1024, 1045, 1050, 1055, 1100, 1170, 1182, 1186, 1201, 1223, 1246, 1261, 1307, 1325, 1354, 1362, 1401, 1446, 1460, 1471, 1474, 1486, 1492, 1527, 1560, 1633, 1641, 1654, 1770, 2991, 3044, 3092, 3115, 3167, 3184, 3191, 3202, 3208, 3213, 3244, 3269, 3634
Zero-point energy: 611.5 kJ/mol
Entropy at 298.15 K (vibrations below 60 cm^-1 counted as 60): 505.4 J/(mol K)
Rotational constants (GHz): 0.988, 0.287, 0.247

29
CC(=O)Cc1ccc(Oc2ccccc2)[nH]1 C13H13NO2
C 2.060 2.225 1.261
N 1.047 0.150 -0.671
O 1.041 2.555 0.690
C 1.325 -2.062 -0.627
H -3.472 -0.947 1.416
C -3.284 -0.969 0.352
H 1.190 -3.108 -0.832
H 3.636 1.388 0.184
C -4.088 -0.991 -1.910
O -0.465 -1.064 -2.019
C -1.968 -1.003 -0.102
C -2.783 -1.023 -2.380
H 0.607 1.050 -0.772
H 3.051 -1.954 0.800
H -4.907 -0.988 -2.616
H -1.142 -1.014 0.595
H 2.132 4.000 2.448
C 2.855 1.001 0.852
C 0.583 -1.040 -1.151
C 2.285 -1.452 0.234
H -2.562 -1.045 -3.437
H 3.706 3.178 2.250
C -1.731 -1.030 -1.470
C -4.346 -0.963 -0.542
C 2.084 -0.093 0.196
H -5.363 -0.936 -0.180
H 3.381 0.601 1.719
H 2.496 2.495 3.322
C 2.634 3.040 2.387

### C=C(C)c1ccnc(OC)n1, C8H10N2O

Harmonic vibrations (cm^-1): 46, 112, 149, 163, 183, 234, 242, 278, 361, 410, 466, 489, 517, 543, 633, 662, 731, 769, 812, 858, 908, 952, 972, 1004, 1006, 1030, 1071, 1089, 1134, 1187, 1194, 1226, 1252, 1328, 1362, 1409, 1427, 1439, 1485, 1493, 1497, 1505, 1509, 1513, 1607, 1620, 1687, 3036, 3054, 3097, 3132, 3135, 3158, 3169, 3173, 3234, 3257
Zero-point energy: 448.7 kJ/mol
Entropy at 298.15 K (vibrations below 60 cm^-1 counted as 60): 413.9 J/(mol K)
Rotational constants (GHz): 1.896, 0.860, 0.596

21
C=C(C)c1ccnc(OC)n1 C8H10N2O
N 0.729 -2.526 -0.405
C 0.823 -1.366 -1.069
C -0.727 1.214 0.945
C -0.229 -0.109 0.506
H -2.302 0.664 2.303
H -0.918 3.258 0.477
O 1.440 -1.480 -2.248
N 0.386 -0.179 -0.689
C 1.572 -0.286 -3.013
H 2.144 0.462 -2.468
H 2.098 -0.584 -3.914
H -0.870 -1.227 2.245
C -0.383 -1.248 1.284
C -1.415 1.299 2.275
C -0.557 2.288 0.165
C 0.121 -2.439 0.769
H -0.757 0.976 3.083
H -1.723 2.322 2.475
H 0.596 0.125 -3.259
H -0.058 2.201 -0.788
H 0.031 -3.362 1.328

### NC(=O)c1cccc(N(CNO)C(F)F)c1N, C9H12F2N4O2

Harmonic vibrations (cm^-1): 28, 48, 58, 70, 77, 112, 133, 168, 206, 216, 229, 274, 300, 322, 355, 376, 394, 396, 429, 500, 516, 533, 557, 558, 569, 579, 619, 632, 650, 699, 750, 764, 773, 829, 834, 863, 875, 949, 975, 980, 994, 1024, 1086, 1091, 1113, 1139, 1143, 1179, 1184, 1266, 1273, 1293, 1322, 1344, 1352, 1366, 1369, 1399, 1426, 1446, 1476, 1495, 1511, 1514, 1604, 1623, 1634, 1658, 1733, 3040, 3141, 3145, 3186, 3191, 3216, 3469, 3537, 3598, 3667, 3730, 3839
Zero-point energy: 592.2 kJ/mol
Entropy at 298.15 K (vibrations below 60 cm^-1 counted as 60): 538.6 J/(mol K)
Rotational constants (GHz): 0.760, 0.307, 0.258

29
NC(=O)c1cccc(N(CNO)C(F)F)c1N C9H12F2N4O2
H 2.381 -0.286 2.783
H 2.150 2.077 2.148
H -1.225 1.833 -2.909
C 1.023 -2.425 1.847
C -0.134 0.703 0.046
C -2.143 1.825 -0.605
F -1.850 3.175 -0.574
N -1.054 1.040 -0.998
O -1.042 -0.724 -3.162
H -2.491 1.544 0.385
H -0.533 -2.543 -0.120
C -0.463 1.359 -2.297
H 1.549 -1.934 3.775
N 1.581 -2.649 3.074
C 1.652 -0.007 2.034
C 0.635 1.670 0.672
H 0.521 2.702 0.366
H 0.387 2.037 -2.188
H -1.288 -1.285 -1.058
N 0.040 0.205 -3.004
H 0.697 -0.287 -2.404
C -0.023 -0.663 0.397
N -0.807 -1.579 -0.224
H -1.071 -0.854 -4.112
C 1.540 1.324 1.672
F -3.154 1.718 -1.498
C 0.884 -1.006 1.430
O 0.689 -3.366 1.137
H 1.550 -3.603 3.386

### CCOc1c2cc(F)ccc2cc2[nH]c(CC)nc12, C15H15FN2O

Harmonic vibrations (cm^-1): 16, 32, 60, 91, 110, 116, 132, 164, 188, 226, 227, 255, 258, 283, 339, 348, 358, 392, 400, 401, 452, 457, 490, 564, 566, 631, 644, 650, 660, 702, 731, 778, 780, 790, 806, 820, 830, 840, 868, 893, 940, 966, 972, 1018, 1051, 1064, 1095, 1116, 1128, 1142, 1146, 1173, 1182, 1207, 1226, 1227, 1271, 1297, 1311, 1315, 1336, 1367, 1402, 1411, 1421, 1433, 1441, 1450, 1479, 1490, 1493, 1500, 1503, 1504, 1513, 1525, 1556, 1607, 1637, 1672, 1691, 3029, 3048, 3057, 3062, 3063, 3109, 3129, 3136, 3138, 3142, 3181, 3193, 3214, 3233, 3676
Zero-point energy: 718.0 kJ/mol
Entropy at 298.15 K (vibrations below 60 cm^-1 counted as 60): 548.3 J/(mol K)
Rotational constants (GHz): 0.646, 0.241, 0.176

34
CCOc1c2cc(F)ccc2cc2[nH]c(CC)nc12 C15H15FN2O
C 1.423 3.728 -0.842
C -3.901 -0.854 0.186
C 0.964 -4.365 1.008
H 3.510 -1.077 0.148
H 0.653 5.691 -1.234
H -2.018 -1.280 1.162
O -1.926 0.410 -0.026
C -1.260 2.966 -0.596
N 0.383 -1.644 0.366
C 0.435 4.658 -1.009
H 2.792 -3.358 1.559
H 3.194 1.719 -0.463
H 0.386 -4.022 1.863
C 1.774 0.143 -0.078
H 0.287 -4.432 0.160
C -0.599 0.643 -0.117
C -0.244 1.988 -0.418
C 1.125 2.370 -0.542
H -4.264 -0.186 0.965
H -2.299 2.692 -0.505
H -2.009 -1.582 -0.570
C -0.904 4.247 -0.880
H 2.461 4.019 -0.935
C 0.422 -0.279 0.057
C 2.158 1.426 -0.369
H 2.689 -3.759 -0.140
C 1.627 -2.022 0.414
H -4.256 -0.490 -0.776
H -4.318 -1.845 0.359
F -1.859 5.182 -1.048
N 2.510 -1.003 0.156
C 2.104 -3.404 0.712
H 1.355 -5.357 1.224
C -2.395 -0.922 0.206

### COC(=O)[C@@]1(CO)CC[C@H]2CCCCC[C@@H]21, C13H22O3

Harmonic vibrations (cm^-1): 38, 60, 67, 91, 124, 153, 163, 168, 180, 191, 214, 277, 302, 316, 320, 324, 364, 390, 422, 454, 496, 517, 535, 577, 676, 712, 750, 766, 774, 809, 819, 861, 892, 910, 913, 946, 973, 994, 1015, 1036, 1041, 1049, 1069, 1086, 1110, 1112, 1114, 1144, 1157, 1168, 1184, 1186, 1217, 1220, 1241, 1250, 1259, 1278, 1286, 1304, 1311, 1322, 1328, 1340, 1345, 1367, 1377, 1379, 1396, 1397, 1403, 1408, 1414, 1444, 1479, 1488, 1491, 1494, 1495, 1496, 1504, 1506, 1508, 1512, 1516, 1757, 3002, 3011, 3016, 3018, 3023, 3034, 3035, 3041, 3052, 3053, 3058, 3064, 3065, 3069, 3072, 3081, 3095, 3110, 3127, 3147, 3180, 3797
Zero-point energy: 895.3 kJ/mol
Entropy at 298.15 K (vibrations below 60 cm^-1 counted as 60): 526.3 J/(mol K)
Rotational constants (GHz): 0.750, 0.404, 0.339

38
COC(=O)[C@@]1(CO)CC[C@H]2CCCCC[C@@H]21 C13H22O3
C 1.683 -0.473 1.427
H 1.220 -2.593 1.202
H -0.010 -3.468 -0.970
C 1.552 -1.757 0.585
H -1.135 -1.982 -2.701
H -0.052 0.470 -2.239
C -0.663 0.670 -1.356
H 0.078 3.078 3.544
H -1.009 -2.721 0.262
O 1.166 2.964 1.194
H -2.729 -1.214 -0.236
O -0.304 1.582 2.155
C 0.524 -1.450 -0.526
C -0.521 -2.540 -0.703
C -2.127 0.308 -1.646
C -2.560 -1.123 -1.312
O 3.369 1.594 0.133
H -1.535 2.312 3.570
C 0.692 1.854 1.302
H -0.808 -0.201 0.608
H 2.705 -0.265 1.737
H 1.060 -0.540 2.318
H 1.050 -1.347 -1.481
H -2.778 0.989 -1.094
H -3.533 -1.285 -1.779
C -0.742 2.697 2.941
C -1.599 -2.234 -1.742
H -2.173 -3.147 -1.911
H 3.098 2.416 0.555
H 2.526 0.226 -1.076
C 2.206 1.086 -0.490
C 1.139 0.641 0.517
H -1.110 3.491 2.297
H -2.321 0.497 -2.704
H 1.783 1.824 -1.174
C -0.049 -0.069 -0.169
H 2.512 -2.042 0.156
H -0.608 1.750 -1.193